Calculated conformers (gas phase, atoms numbered as in the SMILES, hydrogens last, machine-learned potential, ±0.4 kJ/mol)

O=C1NC(=O)[C@H](c2ccc(Cl)cc2)[C@@H]1O

| conformer | shape | energy above the lowest (kJ/mol) |
| --- | --- | --- |
| 1 | C4-C6-C7-C8 -73°; C6-C14-O15-H23 -151° | 0.00 |
| 2 | C4-C6-C7-C8 138°; C6-C14-O15-H23 -170° | 2.95 |
| 3 | C4-C6-C7-C8 -36°; C6-C14-O15-H23 -63° | 4.34 |
| 4 | C4-C6-C7-C8 162°; C6-C14-O15-H23 -65° | 4.49 |
| 5 | C4-C6-C7-C8 -37°; C6-C14-O15-H23 54° | 5.36 |

O=C1NC(=O)[C@H](c2ccc(Cl)cc2)[C@H]1S

| conformer | shape | energy above the lowest (kJ/mol) |
| --- | --- | --- |
| 1 | C4-C6-C7-C8 -38°; C6-C14-S15-H23 166° | 0.00 |
| 2 | C4-C6-C7-C8 151°; C6-C14-S15-H23 167° | 0.15 |
| 3 | C4-C6-C7-C8 -44°; C6-C14-S15-H23 -61° | 4.31 |
| 4 | C4-C6-C7-C8 150°; C6-C14-S15-H23 70° | 5.33 |